Computed forces (±0.009 eV/Å), one bond to hydrogen stretched or pressed. Atoms in the order of the SMILES, hydrogens last

molecule	bond	relaxed length (Å)	length (Å)	force on H, away from its neighbour (eV/Å)	energy above the relaxed shape (eV)
C#CC(=C)/C=C/Cc1ccccc1	C13–H25	1.083	1.191	-2.760	0.166
C=CCC[C@H](C=C)c1ccc([N+](=O)[O-])cc1	C2–H19	1.086	1.413	-4.572	1.012
COC/C=C/N(C)CC(C)=O	C3–H15	1.089	1.307	-3.904	0.524
c1cc([C@@H]2C=C[C@@H](C3CC3)C=C2)ccn1	C4–H18	1.097	1.008	3.555	0.143
CC#C[C@H]1C(=O)N[C@H]1CN	C9–H18	1.095	1.315	-3.695	0.500
N#Cc1ccc(NC(=O)Nc2ccncc2)cc1	C12–H23	1.083	0.953	6.595	0.376